Computed positions (pm), relaxed molecules. Atoms in no particular order

atom x y z
H1 222.5 117.0 -285.6
C2 -85.4 -57.3 -25.1
O3 -132.5 106.6 138.1
C4 157.8 2.2 -39.2
H5 -255.2 -264.6 329.0
C6 20.7 30.6 -90.9
H7 129.2 117.5 -436.7
H8 -146.8 123.6 231.5
H9 -60.6 -162.6 -40.4
C10 -97.8 -31.2 124.0
H11 -302.5 -108.4 146.2
C12 123.1 127.9 -328.6
H13 338.8 69.6 45.3
C14 239.7 94.9 10.4
C15 -202.2 -118.3 186.4
H16 -182.1 -38.5 -72.3
H17 -4.5 135.5 -74.6
C18 -177.4 -203.0 286.3
H19 208.7 198.4 17.6
H20 190.3 -101.2 -46.1
H21 -1.4 -50.2 172.4
H22 -77.8 -213.0 327.2
S23 13.2 -1.8 -270.0
H24 82.8 226.1 -304.5

SMILES: C=C[C@H](O)C[C@@H](C=C)SC

---

atom x y z
C1 46.8 120.7 -250.4
C2 161.3 -7.9 -12.9
H3 285.8 230.4 -332.2
H4 173.4 -48.4 -286.7
H5 -300.1 -293.1 408.7
C6 -65.0 -6.7 97.5
C7 -181.2 -199.3 187.8
H8 -424.4 -174.6 370.4
H9 -306.0 -139.5 495.6
C10 -229.6 -124.6 295.2
C11 -193.9 9.8 302.4
F12 220.4 115.9 -483.5
C13 274.6 124.4 -355.8
H14 -206.8 -304.3 180.3
H15 347.5 9.2 -120.9
H16 -60.4 -49.8 -174.9
H17 -139.4 103.3 -141.9
H18 58.9 226.8 -225.3
H19 0.3 116.5 -348.8
H20 268.3 162.7 -88.5
H21 -86.7 172.4 213.0
C22 22.6 56.8 -7.3
C23 250.1 58.6 -117.5
H24 -64.7 -202.6 8.7
H25 208.1 -3.1 85.6
C26 -113.0 67.7 205.1
C27 -319.6 -186.5 398.3
H28 150.1 -113.9 -37.3
H29 36.4 162.0 20.5
C30 -100.5 -141.5 90.7
H31 373.2 77.8 -359.2
C32 184.8 56.1 -255.4
C33 -42.1 54.1 -146.1
H34 -229.5 70.0 385.0

SMILES: Cc1ccc([C@@H]2CC[C@@H](CF)CC2)cc1

---

atom x y z
C1 -8.1 38.7 17.9
C2 -97.4 278.6 92.0
H3 55.9 -222.0 -191.3
H4 -94.5 -128.1 -181.4
H5 212.0 -48.8 68.2
O6 187.5 -91.5 -14.3
H7 57.1 -49.7 -231.4
N8 -16.2 -193.3 63.1
C9 44.5 -93.1 -21.7
C10 13.0 -124.9 -166.7
C11 -48.0 147.3 51.9
H12 -199.3 293.4 56.7
H13 -97.2 288.4 200.3
H14 -3.0 -170.2 160.7
H15 28.5 -282.5 45.6
H16 -35.1 357.6 50.5

SMILES: CC#C[C@](C)(N)O